**Isomers (calculated, gas phase, 298.15 K, machine-learned potential, ±0.2 kcal/mol)**

C11H18S:

| isomer | ΔH relative to the lowest isomer listed (kcal/mol) |
| --- | --- |
| C1CS[C@@]23CC[C@@H]2CCC[C@H]3C1 | 0.0 |
| C1CS[C@@]23CC[C@@H]2CCC[C@@H]3C1 | 0.2 |
| C1CS[C@@]23CC[C@H]2CCC[C@H]3C1 | 8.0 |
| C1CS[C@@]23CC[C@H]2CCC[C@@H]3C1 | 26.7 |

C19H23N3O2:

| isomer | ΔH relative to the lowest isomer listed (kcal/mol) |
| --- | --- |
| Cc1c(N)cc2c(C=O)c[nH]c2c1C#C[C@@]1(C(C)C)CC[C@H]1NO | 0.0 |
| Cc1c(N)cc2c(C=O)c[nH]c2c1C#C[C@@]1(C(C)C)CC[C@@H]1NO | 4.8 |

C6H9BO2:

| isomer | ΔH relative to the lowest isomer listed (kcal/mol) |
| --- | --- |
| C#CC/C(C)=C\B(O)O | 0.0 |
| C#CC/C(C)=C/B(O)O | 0.3 |